**Geometry (calculated, gas phase, Å, at the energy minimum)**

CS[C@@H]1CC[C@@H](c2ccco2)CC1, C11H16OS:

Rotational constants (GHz): 2.413, 0.285, 0.277

29
CS[C@@H]1CC[C@@H](c2ccco2)CC1 C11H16OS
C -1.589 -0.413 1.140
C 0.811 0.677 -0.207
C 2.996 1.438 -1.421
H 1.718 0.424 1.737
H 1.119 -1.061 1.015
H -0.192 -0.935 -1.210
C -0.377 0.121 -0.997
H -0.451 0.632 -1.959
C 0.892 -0.002 1.164
C -1.680 0.274 -0.217
O 2.476 -0.724 -1.283
H -1.443 -1.488 0.995
H -0.601 1.198 2.150
H -4.446 -0.720 0.201
C -4.258 -1.170 1.172
H 4.094 -1.543 -2.281
H 4.909 1.048 -2.556
S -3.086 -0.205 2.140
C 3.655 -0.619 -1.958
H -3.901 -2.191 1.047
H -1.894 1.333 -0.052
H -5.189 -1.190 1.734
H 0.652 1.749 -0.052
C 2.085 0.544 -0.961
H -0.344 -0.371 2.899
C 4.023 0.678 -2.073
C -0.414 0.141 1.939
H -2.508 -0.134 -0.798
H 2.943 2.507 -1.308

CN(CC(F)(F)F)C(=O)CCO, C6H10F3NO2:

Rotational constants (GHz): 1.964, 0.469, 0.427

22
CN(CC(F)(F)F)C(=O)CCO C6H10F3NO2
F -2.784 0.061 0.606
C 1.570 0.252 0.828
H 1.139 1.542 -1.311
H 1.839 -2.252 1.443
H -0.387 2.236 -0.733
H -1.520 -0.459 -2.357
F -2.896 1.351 -1.111
C -2.753 0.073 -0.724
N -0.298 0.116 -0.765
C 0.368 -0.480 0.269
H 1.357 -0.527 2.819
H 2.343 0.312 0.060
C 2.126 -0.469 2.046
C 0.061 1.420 -1.300
F -3.817 -0.598 -1.171
H -0.298 1.482 -2.324
C -1.479 -0.535 -1.271
O 2.614 -1.753 1.722
H 2.967 0.095 2.444
H -1.456 -1.579 -0.973
O 0.016 -1.564 0.715
H 1.289 1.275 1.089

C=C=CP(C)C, C5H9P:

Rotational constants (GHz): 5.080, 1.787, 1.567

15
C=C=CP(C)C C5H9P
C 0.436 1.231 -0.345
H -0.864 0.090 -2.794
C 0.287 1.447 0.936
C 0.163 1.619 2.227
H -0.808 1.594 2.701
H 0.412 2.073 -1.029
H 1.281 -1.361 1.091
H 1.029 1.805 2.849
H -1.654 -0.538 -1.333
C 0.486 -1.487 0.358
C -0.791 -0.642 -1.990
H -0.471 -1.278 0.836
P 0.789 -0.398 -1.081
H 0.501 -2.521 0.014
H -0.795 -1.635 -2.440